# Calculated heats of reaction (gas phase, 298.15 K, ±3 kJ/mol)

| reaction | heat of reaction (kJ/mol) | Gibbs energy of reaction (kJ/mol) |
| --- | --- | --- |
| C=Cc1noc(C(=O)OC)c1Cl + hydrogen chloride (Cl) = C=Cc1cc(C(=O)OC)on1 + chlorine (ClCl) | 94 | 93 |
| COC(=O)c1cc(C2CC=CCC2)no1 = C=Cc1cc(C(=O)OC)on1 + 1,3-butadiene (C=CC=C) | 161 | 100 |
| COC(=O)c1cc(C(C)Cl)no1 = C=Cc1cc(C(=O)OC)on1 + hydrogen chloride (Cl) | 56 | 11 |
| COC(=O)c1cc(C(C)Br)no1 = C=Cc1cc(C(=O)OC)on1 + hydrogen bromide (Br) | 65 | 20 |
| COC(=O)c1cc(CCBr)no1 = C=Cc1cc(C(=O)OC)on1 + hydrogen bromide (Br) | 62 | 17 |
| ethylene (C=C) + COC(=O)c1cc(C)no1 = C=Cc1cc(C(=O)OC)on1 + methane (C) | -26 | -21 |
| COC(=O)c1cc(C(C)O)no1 = C=Cc1cc(C(=O)OC)on1 + water (O) | 40 | -6 |
| COC(=O)c1cc(CCCl)no1 = C=Cc1cc(C(=O)OC)on1 + hydrogen chloride (Cl) | 53 | 9 |
| C=Cc1noc(C(C)(C)C)c1Cl + hydrogen chloride (Cl) = C=Cc1cc(C(C)(C)C)on1 + chlorine (ClCl) | 97 | 95 |
| C=Cc1cc(C(C)(C)CCl)on1 + hydrogen chloride (Cl) = C=Cc1cc(C(C)(C)C)on1 + chlorine (ClCl) | 117 | 114 |
| CC(C)(C)c1cc(CCO)no1 = C=Cc1cc(C(C)(C)C)on1 + water (O) | 38 | -11 |
| C=Cc1noc(C(C)(C)C)c1[N+](=O)[O-] + water (O) = C=Cc1cc(C(C)(C)C)on1 + nitric acid (O[N+](=O)[O-]) | 88 | 81 |
| CC(C)(C)c1cc(CCBr)no1 = C=Cc1cc(C(C)(C)C)on1 + hydrogen bromide (Br) | 62 | 17 |
| CCc1cc(C(C)(C)C)on1 = C=Cc1cc(C(C)(C)C)on1 + hydrogen ([H][H]) | 120 | 85 |
| CC(C)(C)c1cc(C(Br)CBr)no1 = C=Cc1cc(C(C)(C)C)on1 + bromine (BrBr) | 103 | 55 |
| C1=CCC(c2cc(C3CC3)no2)CC1 = C=Cc1cc(C2CC2)no1 + 1,3-butadiene (C=CC=C) | 157 | 96 |
| C=Cc1onc(C2CC2)c1Cl + hydrogen chloride (Cl) = C=Cc1cc(C2CC2)no1 + chlorine (ClCl) | 109 | 107 |
| OCCc1cc(C2CC2)no1 = C=Cc1cc(C2CC2)no1 + water (O) | 31 | -16 |
| CC(Cl)c1cc(C2CC2)no1 = C=Cc1cc(C2CC2)no1 + hydrogen chloride (Cl) | 53 | 8 |
| CCc1cc(C2CC2)no1 = C=Cc1cc(C2CC2)no1 + hydrogen ([H][H]) | 120 | 85 |
| C=Cc1onc(C2CC2)c1[N+](=O)[O-] + water (O) = C=Cc1cc(C2CC2)no1 + nitric acid (O[N+](=O)[O-]) | 106 | 100 |
| CC(O)c1cc(C2CC2)no1 = C=Cc1cc(C2CC2)no1 + water (O) | 34 | -12 |
| ethylene (C=C) + Cc1cc(C2CC2)no1 = C=Cc1cc(C2CC2)no1 + methane (C) | -27 | -22 |
| CCc1cc(CC)on1 = C=Cc1cc(CC)on1 + hydrogen ([H][H]) | 121 | 86 |
| CCc1cc(C(C)Cl)no1 = C=Cc1cc(CC)on1 + hydrogen chloride (Cl) | 57 | 13 |
| C=Cc1cc(C(C)Cl)on1 + hydrogen chloride (Cl) = C=Cc1cc(CC)on1 + chlorine (ClCl) | 117 | 113 |
| C=Cc1cc(CCCl)on1 + hydrogen chloride (Cl) = C=Cc1cc(CC)on1 + chlorine (ClCl) | 116 | 113 |
| CCc1cc(C(C)Br)no1 = C=Cc1cc(CC)on1 + hydrogen bromide (Br) | 66 | 22 |
| CCc1cc(CCO)no1 = C=Cc1cc(CC)on1 + water (O) | 37 | -11 |
| ethylene (C=C) + CCc1cc(C)no1 = C=Cc1cc(CC)on1 + methane (C) | -29 | -23 |
| C=Cc1noc(CC)c1Cl + hydrogen chloride (Cl) = C=Cc1cc(CC)on1 + chlorine (ClCl) | 105 | 103 |
| OCc1cc(C(Br)CBr)on1 = C=Cc1cc(CO)no1 + bromine (BrBr) | 95 | 47 |
| CC(O)c1cc(CO)no1 = C=Cc1cc(CO)no1 + water (O) | 35 | -10 |
| C=Cc1cc(C=O)no1 + hydrogen ([H][H]) = C=Cc1cc(CO)no1 | -73 | -38 |
| CCc1cc(CO)no1 = C=Cc1cc(CO)no1 + hydrogen ([H][H]) | 120 | 85 |
| OCc1cc(CCCl)on1 = C=Cc1cc(CO)no1 + hydrogen chloride (Cl) | 51 | 8 |
| C=Cc1onc(CO)c1[N+](=O)[O-] + water (O) = C=Cc1cc(CO)no1 + nitric acid (O[N+](=O)[O-]) | 111 | 102 |
| C=Cc1onc(CO)c1Cl + hydrogen chloride (Cl) = C=Cc1cc(CO)no1 + chlorine (ClCl) | 105 | 102 |
| CC(Br)c1cc(CO)no1 = C=Cc1cc(CO)no1 + hydrogen bromide (Br) | 60 | 15 |
| C=Cc1cc(C(Cl)c2ccccc2)on1 + hydrogen chloride (Cl) = C=Cc1cc(Cc2ccccc2)on1 + chlorine (ClCl) | 107 | 104 |
| OCCc1cc(Cc2ccccc2)on1 = C=Cc1cc(Cc2ccccc2)on1 + water (O) | 37 | -11 |
| CC(Cl)c1cc(Cc2ccccc2)on1 = C=Cc1cc(Cc2ccccc2)on1 + hydrogen chloride (Cl) | 57 | 12 |
| C=Cc1noc(Cc2ccccc2)c1[N+](=O)[O-] + water (O) = C=Cc1cc(Cc2ccccc2)on1 + nitric acid (O[N+](=O)[O-]) | 100 | 93 |
| C=Cc1cc(Cc2cccc(Cl)c2)on1 + hydrogen chloride (Cl) = C=Cc1cc(Cc2ccccc2)on1 + chlorine (ClCl) | 122 | 119 |
| C=Cc1cc(Cc2ccccc2Cl)on1 + hydrogen chloride (Cl) = C=Cc1cc(Cc2ccccc2)on1 + chlorine (ClCl) | 123 | 119 |
| BrCCc1cc(Cc2ccccc2)on1 = C=Cc1cc(Cc2ccccc2)on1 + hydrogen bromide (Br) | 62 | 15 |
| C1=CCC(c2cc(Cc3ccccc3)on2)CC1 = C=Cc1cc(Cc2ccccc2)on1 + 1,3-butadiene (C=CC=C) | 160 | 98 |